Deprotonation enthalpies (calculated, gas phase, 298.15 K, ±2 kJ/mol)

C=CC(=O)OCNC(C)=O

ion formed,atom,deprotonation enthalpy (kJ/mol)
C=CC(=O)OC[N-]C(C)=O,N,1479
C=CC(=O)OCNC([CH2-])=O,C,1546

C=CC(CF)CCCO

ion formed,atom,deprotonation enthalpy (kJ/mol)
C=CC(CF)CCC[O-],O,1547

CC(C)(Cl)CC(=O)O

ion formed,atom,deprotonation enthalpy (kJ/mol)
CC(C)(Cl)CC(=O)[O-],O,1410

O=C(CB(O)O)OP(=O)(O)O

ion formed,atom,deprotonation enthalpy (kJ/mol)
O=C(CB(O)O)OP(=O)([O-])O,O,1290
O=C([CH-]B(O)O)OP(=O)(O)O,C,1357

NCc1ccoc1N

ion formed,atom,deprotonation enthalpy (kJ/mol)
[NH-]c1occc1CN,N,1508
[NH-]Cc1ccoc1N,N,1607

CC(=O)Nc1ccncc1-c1ccccc1

ion formed,atom,deprotonation enthalpy (kJ/mol)
CC(=O)[N-]c1ccncc1-c1ccccc1,N,1434
[CH2-]C(=O)Nc1ccncc1-c1ccccc1,C,1510

O=[N+]([O-])c1ccc(-c2ccc(CCO)[nH]2)cc1

ion formed,atom,deprotonation enthalpy (kJ/mol)
O=[N+]([O-])c1ccc(-c2ccc(CCO)[n-]2)cc1,N,1377

CN(C)C=CCOO

ion formed,atom,deprotonation enthalpy (kJ/mol)
CN(C)C=CCO[O-],O,1556

CC(=O)c1coc(S(C)(=O)=O)n1

ion formed,atom,deprotonation enthalpy (kJ/mol)
[CH2-]S(=O)(=O)c1nc(C(C)=O)co1,C,1465
[CH2-]C(=O)c1coc(S(C)(=O)=O)n1,C,1470